# Bonds broken and formed (calculated, isolated molecules, 298.15 K, bond dissociation enthalpies in kJ/mol, from a machine-learned potential, ±2 kJ/mol)

N#CC1CCCCC1N + methane, C → CC1CCC(N)C(C#N)C1 + hydrogen, [H][H]; broken C-H in N#CC1CCCCC1N 416, C-H in methane, C 438; formed C-C in CC1CCC(N)C(C#N)C1 375, H-H in hydrogen, [H][H] 435; ΔH 854 - 810 = 44 kJ/mol